Bonds broken and formed, calculated (gas phase, 298.15 K, bond dissociation enthalpies in kcal/mol, machine-learned potential, ±0.5 kcal/mol)

O=C1CC(B(O)O)C(=O)O1 + ClCl -> Cl + O=C1OC(=O)C(B(O)O)C1Cl
Broken: H-C in O=C1CC(B(O)O)C(=O)O1 93.5, Cl-Cl in ClCl 57.8
Formed: H-Cl in Cl 103.0, C-Cl in O=C1OC(=O)C(B(O)O)C1Cl 71.7
ΔH = 151.3 - 174.7 = -23.4 kcal/mol

O=C1CC(C(=O)O)C(=O)O1 + Br -> O=C1OC(=O)C(C(=O)O)C1Br + [H][H]
Broken: C-H in O=C1CC(C(=O)O)C(=O)O1 96.4, Br-H in Br 87.2
Formed: C-Br in O=C1OC(=O)C(C(=O)O)C1Br 59.6, H-H in [H][H] 104.1
ΔH = 183.6 - 163.7 = 19.9 kcal/mol